## Computed electron affinities of radicals (isolated molecules, 298.15 K, ±3 kJ/mol)

radical: anion; electron affinity (kJ/mol)
C#CC1[CH]C(=O)OC1: C#CC1[CH-]C(=O)OC1; 200
O=S(=O)(CCOc1cnn(C=Nc2ccccn2)n1)[C]1CCOC1: O=S(=O)(CCOc1cnn(C=Nc2ccccn2)n1)[C-]1CCOC1; 227
[CH2]C(=O)Oc1nc2ccc(OC)cc2[nH]1: [CH2-]C(=O)Oc1nc2ccc(OC)cc2[nH]1; 268
CC(N)([S])C#N: CC(N)([S-])C#N; 278
COC(=O)[CH]C(=O)OCCc1ccccc1: COC(=O)[CH-]C(=O)OCCc1ccccc1; 279
COc1ccc2c(c1)[N]C(OC(C)=O)=N2: COc1ccc2nc(OC(C)=O)[n-]c2c1; 316
[C]#CC1COC(=O)C1: [C-]#CC1COC(=O)C1; 336